Reaction enthalpies from bond strengths, computed (isolated molecules, 298.15 K, bond dissociation enthalpies in kcal/mol, ±0.5 kcal/mol)

NC(=O)n1ncnn1 + N (ammonia) → NN (hydrazine) + O=Cn1ncnn1
Broken: N-C in NC(=O)n1ncnn1 106.9, N-H in N (ammonia) 107.2
Formed: N-N in NN (hydrazine) 65.4, C-H in O=Cn1ncnn1 98.5
ΔH = 214.1 - 163.9 = 50.2 kcal/mol